## Enthalpies of isomers (computed, gas phase, 298.15 K)

### C5H8BFO2 (±0.19 kcal/mol)

{"isomer": "OB(O)[C@@H]1C[C@H]1/C=C\\F", "relative_enthalpy_kcal_per_mol": 0.0}
{"isomer": "OB(O)[C@@H]1C[C@@H]1/C=C\\F", "relative_enthalpy_kcal_per_mol": 0.6}
{"isomer": "OB(O)[C@@H]1C[C@H]1/C=C/F", "relative_enthalpy_kcal_per_mol": 1.3}
{"isomer": "OB(O)[C@@H]1C[C@@H]1/C=C/F", "relative_enthalpy_kcal_per_mol": 1.4}

### C9H18BrNO (±0.2 kcal/mol)

{"isomer": "CN(C)[C@@H]1CC[C@@H](CO)C[C@@H]1Br", "relative_enthalpy_kcal_per_mol": 0.0}
{"isomer": "CN(C)[C@@H]1CC[C@@H](CO)C[C@H]1Br", "relative_enthalpy_kcal_per_mol": 0.3}
{"isomer": "CN(C)[C@@H]1CC[C@H](CO)C[C@H]1Br", "relative_enthalpy_kcal_per_mol": 0.4}

### C11H11NS (±0.6 kcal/mol)

{"isomer": "Cc1ccc(-c2ccc(S)[nH]2)cc1", "relative_enthalpy_kcal_per_mol": 0.0}
{"isomer": "CSc1ccc(-c2ccccc2)[nH]1", "relative_enthalpy_kcal_per_mol": 3.6}
{"isomer": "C=Cc1cc2cccc(SC)c2[nH]1", "relative_enthalpy_kcal_per_mol": 7.3}
{"isomer": "C=Cc1cccc2cc(SC)[nH]c12", "relative_enthalpy_kcal_per_mol": 10.7}
{"isomer": "C=C(C)c1ccc(-c2cccs2)[nH]1", "relative_enthalpy_kcal_per_mol": 14.5}
{"isomer": "Sc1cc2cccc(C3CC3)c2[nH]1", "relative_enthalpy_kcal_per_mol": 16.5}

### C17H26N2O4 (±0.3 kcal/mol)

{"isomer": "CCOC[C@@H]1CC[C@H](NC(C)=O)C[C@H](Oc2ccc(O)cn2)C1", "relative_enthalpy_kcal_per_mol": 0.0}
{"isomer": "CCOC[C@@H]1CC[C@@H](NC(C)=O)C[C@@H](Oc2ccc(O)cn2)C1", "relative_enthalpy_kcal_per_mol": 0.0}
{"isomer": "CCOC[C@@H]1CC[C@@H](NC(C)=O)C[C@H](Oc2ccc(O)cn2)C1", "relative_enthalpy_kcal_per_mol": 0.3}
{"isomer": "CCOC[C@@H]1CC[C@H](NC(C)=O)C[C@@H](Oc2ccc(O)cn2)C1", "relative_enthalpy_kcal_per_mol": 1.3}

### C5H5F3O4 (±0.2 kcal/mol)

{"isomer": "O=C(O)C[C@@H]1O[C@@H]1OC(F)(F)F", "relative_enthalpy_kcal_per_mol": 0.0}
{"isomer": "O=C(O)C[C@@H]1O[C@H]1OC(F)(F)F", "relative_enthalpy_kcal_per_mol": 0.6}

### C5H13O2PSi (±0.4 kcal/mol)

{"isomer": "CC(=O)O[SiH2]CP(C)C", "relative_enthalpy_kcal_per_mol": 0.0}
{"isomer": "C[Si](C)(C)C[P@@H]C(=O)O", "relative_enthalpy_kcal_per_mol": 10.3}
{"isomer": "CP(C)[SiH2]CCC(=O)O", "relative_enthalpy_kcal_per_mol": 26.5}
{"isomer": "CC(=O)[SiH2]OCP(C)C", "relative_enthalpy_kcal_per_mol": 34.5}
{"isomer": "COC(=O)[SiH2]CP(C)C", "relative_enthalpy_kcal_per_mol": 41.2}
{"isomer": "CP(C)[C@@H](O)C(=O)C[SiH3]", "relative_enthalpy_kcal_per_mol": 48.1}
{"isomer": "CP(C)CC(=O)[C@@H](O)[SiH3]", "relative_enthalpy_kcal_per_mol": 52.0}
{"isomer": "CP(C)CO[SiH2][C@@H]1CO1", "relative_enthalpy_kcal_per_mol": 58.2}

### C15H20O2 (±0.3 kcal/mol)

{"isomer": "COC(=O)[C@@H]1CCC[C@H](Cc2ccccc2)C1", "relative_enthalpy_kcal_per_mol": 0.0}
{"isomer": "COC(=O)[C@@H]1CCC[C@@H](Cc2ccccc2)C1", "relative_enthalpy_kcal_per_mol": 0.3}

### C5H9BrN2 (±0.4 kcal/mol)

{"isomer": "N#CC[C@@H](Br)CCN", "relative_enthalpy_kcal_per_mol": 0.0}
{"isomer": "N#CC[C@@H](CN)CBr", "relative_enthalpy_kcal_per_mol": 0.0}
{"isomer": "CN(C)[C@@H](C#N)CBr", "relative_enthalpy_kcal_per_mol": 14.7}
{"isomer": "CN(C)C[C@@H](Br)C#N", "relative_enthalpy_kcal_per_mol": 17.6}
{"isomer": "[N-]=[N+]=CCCCCBr", "relative_enthalpy_kcal_per_mol": 34.4}